Vibrations of C1CC[C@@H]2CNC[C@@H]3CCC[C@@]23NC1, C12H22N2 (calculated, gas phase, harmonic):

Harmonic vibrations (cm^-1): 103, 118, 151, 168, 194, 225, 258, 279, 318, 333, 356, 394, 424, 455, 475, 501, 558, 576, 614, 650, 715, 736, 777, 790, 822, 842, 871, 899, 913, 914, 942, 971, 973, 986, 1009, 1023, 1042, 1060, 1073, 1099, 1112, 1119, 1149, 1160, 1175, 1176, 1188, 1214, 1218, 1228, 1238, 1256, 1265, 1286, 1294, 1306, 1312, 1316, 1324, 1334, 1352, 1369, 1378, 1384, 1392, 1396, 1406, 1412, 1437, 1483, 1484, 1488, 1494, 1495, 1498, 1504, 1507, 1512, 1517, 1533, 2972, 2985, 2999, 3016, 3021, 3028, 3032, 3039, 3042, 3044, 3056, 3061, 3062, 3069, 3070, 3072, 3088, 3090, 3098, 3113, 3532, 3544
Zero-point energy: 210.7 kcal/mol
Entropy at 298.15 K (vibrations below 60 cm^-1 counted as 60): 440.4 J/(mol K)
Rotational constants (GHz): 1.006, 0.679, 0.526